# Computed heats of reaction (isolated molecules, 298.15 K, from a machine-learned potential, ±0.8 kcal/mol)

{"reaction": "CON1CCN(C(C)(C)C)CC1 + methane, C ⇌ ethane, CC + CON1CCN(C(C)C)CC1", "type": "exchange of groups with methane", "delta_h_kcal_per_mol": 3.6, "gibbs_energy_of_reaction_kcal_per_mol": 2.2, "log10_k": -1.6}
{"reaction": "CON1CCN(C(C)(C)C)CC1 + chlorine, ClCl ⇌ CC(C)(C)N1CCN(OCCl)CC1 + hydrogen chloride, Cl", "type": "chlorination of a saturated carbon", "delta_h_kcal_per_mol": -32.8, "gibbs_energy_of_reaction_kcal_per_mol": -31.8, "log10_k": 23.3}
{"reaction": "CON1CCN(C(C)(C)C)CC1 + chlorine, ClCl ⇌ CON1CCN(C(C)(C)C)CC1Cl + hydrogen chloride, Cl", "type": "chlorination of a saturated carbon", "delta_h_kcal_per_mol": -31.9, "gibbs_energy_of_reaction_kcal_per_mol": -31.2, "log10_k": 22.9}